## Calculated bonds broken and formed (isolated molecules, 298.15 K, bond dissociation enthalpies in kJ/mol, ±2 kJ/mol)

COC(=O)c1c[nH]c2cc(OC)ccc12 + [H][H] (hydrogen) → COc1ccc2cc[nH]c2c1 + COC=O (methyl formate): ΔH 9 kJ/mol
  broken: C-C in COC(=O)c1c[nH]c2cc(OC)ccc12 491, H-H in [H][H] (hydrogen) 435
  formed: C-H in COc1ccc2cc[nH]c2c1 501, C-H in COC=O (methyl formate) 416

CC(=O)OC(O)C(=O)OCS(C)(=O)=O + [H][H] (hydrogen) → CS(=O)(=O)CO + CC(=O)OC(O)C=O: ΔH 21 kJ/mol
  broken: O-C in CC(=O)OC(O)C(=O)OCS(C)(=O)=O 424, H-H in [H][H] (hydrogen) 435
  formed: O-H in CS(=O)(=O)CO 458, C-H in CC(=O)OC(O)C=O 380

CCC1CCN(SC)CC1 + OO (hydrogen peroxide) → CCO (ethanol) + CSN1CCC(O)CC1: ΔH -215 kJ/mol
  broken: C-C in CCC1CCN(SC)CC1 369, O-O in OO (hydrogen peroxide) 210
  formed: C-O in CCO (ethanol) 393, C-O in CSN1CCC(O)CC1 401